**Calculated isomers (gas phase, 298.15 K)**

**C5H5F3O2 (±0.2 kcal/mol)**

{"isomer": "O=C(/C=C(/O)F)CC(F)F", "relative_enthalpy_kcal_per_mol": 13.1}
{"isomer": "O=C(/C=C(\\O)F)CC(F)F", "relative_enthalpy_kcal_per_mol": 0.0}

**C8H13NO2S (±0.2 kcal/mol)**

{"isomer": "CC(=O)N[C@H]1C[C@@H](C=O)CCS1", "relative_enthalpy_kcal_per_mol": 0.7}
{"isomer": "CC(=O)N[C@H]1C[C@H](C=O)CCS1", "relative_enthalpy_kcal_per_mol": 0.0}

**C13H16N2O2 (±0.7 kcal/mol)**

{"isomer": "CN(/C=C/c1ccc([N+](=O)[O-])cc1)CC1CC1", "relative_enthalpy_kcal_per_mol": 8.3}
{"isomer": "C=C[C@H](N/C=C/CC)c1ccc([N+](=O)[O-])cc1", "relative_enthalpy_kcal_per_mol": 0.9}
{"isomer": "C=C(C)/C=C/N(C)Cc1ccc([N+](=O)[O-])cc1", "relative_enthalpy_kcal_per_mol": 0.0}